## Calculated isomers (isolated molecules, 298.15 K)

### C13H15N5S (±0.8 kcal/mol)

isomer	relative enthalpy (kcal/mol)
C=CC(C)(C)c1ncnc(Sc2ncccc2N)n1	0.0
CN(C)c1[nH]cc2nc(SCn3ccnc3)ccc12	13.1
C(=N\[C@H]1CCNSCC1)/c1cnc2ncccc2n1	15.6

### C8H12O3 (±0.2 kcal/mol)

isomer	relative enthalpy (kcal/mol)
C#CCCO[C@H]1CC[C@@H](O)O1	0.0
C#CCCO[C@H]1CC[C@H](O)O1	0.9

### C11H12F3NO2 (±0.3 kcal/mol)

isomer	relative enthalpy (kcal/mol)
CO/C(COc1ccccc1)=N/CC(F)(F)F	0.0
CO/C(COc1ccccc1)=N\CC(F)(F)F	3.3

### C4H5ClN2 (±0.3 kcal/mol)

isomer	relative enthalpy (kcal/mol)
Cc1nc(Cl)c[nH]1	0.0
Cc1c[nH]c(Cl)n1	1.3
ClCc1cc[nH]n1	13.2
ClCc1ccn[nH]1	14.3

### C7H17OP (±0.4 kcal/mol)

isomer	relative enthalpy (kcal/mol)
CC(C)(C)CP(C)(C)=O	0.0
CCCCCP(C)(C)=O	2.9
CC(C)(C)[P@H]CCCO	47.0

### C16H17NS (±0.8 kcal/mol)

isomer	relative enthalpy (kcal/mol)
c1ccc(Cc2ccnc3c2CCCCS3)cc1	0.0
c1ccc(S[C@H]2CCc3ccccc3NC2)cc1	2.2
Nc1ccc([C@H]2C=CCC[C@@H]2c2cccs2)cc1	8.2
Nc1ccc([C@H]2CCC=C[C@@H]2c2cccs2)cc1	8.8
C=C[C@H](C[C@@H](C=C)c1cccs1)c1ccncc1	37.3
C=C[C@H](S/C=C/c1ccc(C#N)cc1)C1CCC1	49.3

### C21H27NO2 (±0.3 kcal/mol)

isomer	relative enthalpy (kcal/mol)
CC[C@]1(C(=O)c2ccccc2O)CN[C@@H](C#CC2CCCCC2)C1	0.0
CC[C@]1(C(=O)c2ccccc2O)CN[C@H](C#CC2CCCCC2)C1	1.4

### C11H18 (±0.2 kcal/mol)

isomer	relative enthalpy (kcal/mol)
C=C(C)C(=C)/C=C/C(C)(C)C	0.0
C=C(C)C(=C)/C=C\C(C)(C)C	4.2